Calculated geometry (gas phase, Å, at the energy minimum):

21
C5H10ClN3O2
N 0.4918 -1.3692 -1.6800
H -0.4276 -1.6792 0.1276
H -3.4988 -0.2079 -0.2183
H 0.7152 -0.5901 -2.2876
H -1.7318 -0.8477 -2.2759
O 1.7344 -0.0397 0.8638
N -1.8217 -0.9624 -1.2767
H -1.8900 1.5390 0.7726
C -2.5782 0.1402 -0.6836
C -0.4726 -0.9702 -0.7020
H 1.3479 -1.6531 -1.2261
H -2.8195 0.9012 -1.4328
Cl 0.1884 1.6583 -1.3832
H 3.6068 -0.3937 1.5215
C 0.6194 0.6690 1.0555
H 3.0042 1.2507 1.8768
C 2.7560 0.1938 1.8449
H 2.4143 -0.1265 2.8251
O 0.4233 1.4034 1.9855
N -1.6835 0.6478 0.3505
C -0.3779 0.4364 -0.0577
SMILES: COC(=O)[C@]1(Cl)NCN[C@H]1N

21
C5H10ClN3O2
H 1.9049 0.4144 -0.7570
H 2.3221 -1.7901 -0.6864
H 1.9540 0.3914 1.7791
C -1.1913 0.4231 -0.3528
N -0.3348 -1.8311 -0.1070
H -1.4590 3.5895 -0.7684
C -0.0637 -0.5552 -0.6274
H -2.7396 2.3831 -1.0758
N 1.1022 0.4664 1.2392
O -2.2645 0.1013 0.0832
N 1.9443 -1.4551 0.1910
H -1.2099 -1.8598 0.3947
C -1.8828 2.6415 -0.4603
H 0.7100 -2.2676 1.6802
O -0.8377 1.6760 -0.6465
Cl 0.0977 -0.5900 -2.4707
H -2.1851 2.6706 0.5831
H 1.0817 -3.3562 0.3256
C 0.8531 -2.3295 0.6016
C 1.3181 -0.1681 -0.0483
H 0.8803 1.4455 1.1227
SMILES: COC(=O)[C@]1(Cl)NCN[C@@H]1N